# Isomers, calculated (isolated molecules, 298.15 K, ±0.2 kcal/mol)

## C14H10Cl2

| isomer | ΔH relative to the lowest isomer listed (kcal/mol) |
| --- | --- |
| Clc1ccc(/C=C\c2cccc(Cl)c2)cc1 | 2.9 |
| Clc1ccc(/C=C/c2cccc(Cl)c2)cc1 | 0.0 |

## C8H15NO

| isomer | ΔH relative to the lowest isomer listed (kcal/mol) |
| --- | --- |
| C/N=C(\COC)CC1CC1 | 0.8 |
| C/N=C(/COC)CC1CC1 | 0.0 |